Computed positions (nm), displacements from the relaxed shape (nm), forces (kJ/mol/nm, ±9) and work on the way back, half of force times distance (kJ/mol), distorted molecules. Atoms in the order of the SMILES, hydrogens last

CP(C)[C@H](O)[C@H](O)CCF

C1: at (-0.0163, -0.2411, 0.1075); moved by (-0.0131, -0.0139, -0.0054); force (6157, 7511, 4129); work (103.7)
P2: at (-0.0814, -0.0580, 0.1378); moved by (0.0011, 0.0047, 0.0080); force (-235, -3002, -927); work (10.9)
C3: at (-0.2602, -0.1107, 0.1313); moved by (-0.0022, 0.0056, -0.0041); force (5305, -8490, 238); work (30.1)
C4: at (-0.0816, 0.0088, -0.0319); moved by (0.0011, 0.0117, 0.0159); force (911, -5264, -2291); work (48.5)
O5: at (-0.1203, -0.1098, -0.1524); moved by (-0.0001, -0.0085, -0.0097); force (-5060, 3556, 3275); work (30.7)
C6: at (0.0313, 0.0631, -0.0994); moved by (-0.0165, 0.0011, -0.0075); force (6134, 215, 4753); work (68.3)
O7: at (0.1619, -0.0386, -0.1091); moved by (0.0192, 0.0052, -0.0089); force (-8804, -2364, 230); work (91.7)
C8: at (0.0986, 0.1897, 0.0106); moved by (0.0032, 0.0158, 0.0109); force (-2870, -6084, -2573); work (66.7)
C9: at (0.1941, 0.2516, -0.0689); moved by (-0.0042, -0.0102, -0.0022); force (1733, 1324, -6655); work (3.1)
F10: at (0.3226, 0.1750, -0.1201); moved by (0.0155, -0.0093, -0.0108); force (-2995, 879, 991); work (32.7)
H11: at (-0.0004, -0.2869, 0.1970); moved by (0.0157, -0.0063, -0.0101); force (-918, -1789, 2366); work (13.5)
H12: at (-0.0375, -0.2843, 0.0262); moved by (0.0111, 0.0016, -0.0069); force (-2205, -3318, -5591); work (-4.4)
H13: at (0.1078, -0.2179, 0.1007); moved by (0.0046, -0.0024, 0.0070); force (-2779, -347, -515); work (7.8)
H14: at (-0.3043, -0.0324, 0.1452); moved by (0.0191, -0.0033, 0.0087); force (-5525, 8055, 1563); work (59.3)
H15: at (-0.2625, -0.1775, 0.2247); moved by (0.0124, -0.0054, -0.0027); force (-510, 871, -1323); work (3.7)
H16: at (-0.2932, -0.1661, 0.0421); moved by (-0.0103, 0.0130, -0.0078); force (472, 273, 347); work (2.0)
H17: at (-0.1607, 0.0706, -0.0468); moved by (-0.0001, -0.0032, 0.0041); force (-2375, 1835, -199); work (3.2)
H18: at (-0.0394, -0.1393, -0.1698); moved by (0.0010, 0.0126, -0.0086); force (5219, -1958, -1091); work (5.0)
H19: at (0.0046, 0.1155, -0.1822); moved by (-0.0258, 0.0128, 0.0102); force (-92, 824, -2865); work (8.2)
H20: at (0.2307, 0.0145, -0.1131); moved by (0.0040, 0.0202, 0.0139); force (4933, 4097, -468); work (-48.0)
H21: at (0.1388, 0.1291, 0.0906); moved by (0.0035, -0.0020, -0.0011); force (-299, 475, 532); work (1.3)
H22: at (0.0071, 0.2431, 0.0178); moved by (-0.0037, 0.0058, -0.0097); force (-258, 965, 861); work (0.9)
H23: at (0.1590, 0.3230, -0.1626); moved by (0.0009, 0.0128, -0.0069); force (673, -2356, 2058); work (21.9)
H24: at (0.2370, 0.3119, -0.0074); moved by (-0.0007, -0.0253, -0.0085); force (3389, 4096, 3153); work (66.4)

Sum of the work: 627.1 kJ/mol. Energy above the relaxed shape: 718.7 kJ/mol

C=CC/C=C\c1cccc(C(C)=O)c1

C1: at (0.0717, 0.2707, -0.1530); moved by (-0.0036, 0.0009, 0.0011); force (659, -1889, -867); work (2.5)
C2: at (0.1331, 0.2547, -0.0363); moved by (0.0003, -0.0012, -0.0017); force (7, 820, 709); work (1.1)
C3: at (0.2122, 0.1380, 0.0143); moved by (0.0018, 0.0026, 0.0031); force (-492, -1304, -1710); work (4.8)
C4: at (0.2419, 0.0355, -0.0967); moved by (0.0010, -0.0001, -0.0004); force (-838, 643, 1263); work (0.7)
C5: at (0.1782, -0.0802, -0.1184); moved by (-0.0020, 0.0018, -0.0016); force (-7, 324, 923); work (0.4)
C6: at (0.0657, -0.1348, -0.0388); moved by (-0.0004, 0.0022, 0.0029); force (260, -1447, -627); work (2.6)
C7: at (0.0605, -0.2771, -0.0142); moved by (-0.0007, -0.0032, 0.0000); force (-274, 2395, -64); work (3.7)
C8: at (-0.0477, -0.3277, 0.0573); moved by (-0.0031, 0.0010, -0.0002); force (1803, -1612, -685); work (3.5)
C9: at (-0.1491, -0.2492, 0.0991); moved by (-0.0010, -0.0016, -0.0026); force (-1014, 2121, 510); work (1.9)
C10: at (-0.1485, -0.1106, 0.0729); moved by (-0.0022, 0.0004, -0.0004); force (981, 272, -482); work (0.9)
C11: at (-0.2605, -0.0237, 0.1219); moved by (-0.0005, 0.0026, 0.0014); force (721, -1463, -688); work (2.6)
C12: at (-0.2605, 0.1179, 0.0892); moved by (-0.0019, -0.0030, 0.0017); force (704, 2589, -576); work (5.0)
O13: at (-0.3519, -0.0753, 0.1801); moved by (-0.0007, -0.0002, -0.0042); force (-1107, -389, 895); work (1.5)
C14: at (-0.0404, -0.0538, 0.0011); moved by (-0.0006, 0.0029, -0.0005); force (-475, -2254, 980); work (3.4)
H15: at (0.0189, 0.3586, -0.1804); moved by (-0.0020, -0.0010, -0.0009); force (-318, 545, -13); work (-0.1)
H16: at (0.0791, 0.1885, -0.2289); moved by (-0.0026, -0.0035, 0.0002); force (-194, 861, 651); work (1.2)
H17: at (0.1271, 0.3359, 0.0357); moved by (0.0030, -0.0003, -0.0020); force (-67, 75, -25); work (0.1)
H18: at (0.3070, 0.1696, 0.0519); moved by (0.0022, -0.0006, -0.0019); force (550, 429, 391); work (-0.1)
H19: at (0.1581, 0.0890, 0.0945); moved by (0.0018, 0.0016, 0.0013); force (-63, -10, 252); work (-0.1)
H20: at (0.3218, 0.0644, -0.1603); moved by (-0.0013, 0.0031, 0.0019); force (597, 23, -560); work (0.9)
H21: at (0.2212, -0.1421, -0.1933); moved by (0.0013, 0.0041, 0.0012); force (31, -596, -600); work (1.6)
H22: at (0.1433, -0.3367, -0.0491); moved by (0.0016, 0.0007, -0.0005); force (-62, -239, 57); work (0.1)
H23: at (-0.0437, -0.4340, 0.0791); moved by (0.0024, 0.0006, 0.0006); force (-330, 96, 74); work (0.3)
H24: at (-0.2300, -0.2835, 0.1593); moved by (0.0015, 0.0044, 0.0019); force (-411, -444, 167); work (1.1)
H25: at (-0.1686, 0.1710, 0.1264); moved by (0.0004, 0.0026, -0.0013); force (-736, -546, -166); work (0.7)
H26: at (-0.2570, 0.1358, -0.0210); moved by (0.0005, -0.0001, -0.0006); force (-145, -293, 701); work (0.2)
H27: at (-0.3488, 0.1680, 0.1311); moved by (-0.0017, 0.0010, 0.0009); force (297, -287, -159); work (0.5)
H28: at (-0.0371, 0.0474, -0.0217); moved by (0.0026, -0.0009, 0.0022); force (-78, 1580, -354); work (1.2)

Sum of the work: 42.3 kJ/mol. Energy above the relaxed shape: 42.5 kJ/mol

CS(=O)(=O)/C=C\C(=O)Cc1ccncc1

C1: at (0.0086, 0.2785, 0.2795); moved by (-0.0096, 0.0142, -0.0089); force (-628, -5086, 1448); work (39.5)
S2: at (0.0964, 0.1877, 0.1516); moved by (-0.0121, -0.0011, -0.0058); force (4164, 7082, 880); work (31.6)
O3: at (0.2178, 0.2715, 0.1301); moved by (-0.0051, 0.0023, 0.0029); force (-1879, -1545, 2); work (-3.0)
O4: at (0.1150, 0.0558, 0.1873); moved by (-0.0093, 0.0063, -0.0024); force (-94, -4202, 991); work (14.0)
C5: at (0.0075, 0.2063, 0.0107); moved by (0.0075, 0.0078, -0.0080); force (-4770, -3978, -449); work (31.6)
C6: at (-0.1009, 0.1130, -0.0049); moved by (-0.0093, 0.0081, -0.0006); force (5674, 1445, 1339); work (20.9)
C7: at (-0.1168, -0.0054, 0.0890); moved by (0.0094, 0.0020, -0.0008); force (-172, -788, -1870); work (0.8)
O8: at (-0.1905, 0.0161, 0.1773); moved by (0.0052, 0.0003, -0.0088); force (-1929, 217, 3073); work (18.5)
C9: at (-0.0650, -0.1639, 0.0635); moved by (0.0130, -0.0161, 0.0052); force (-10910, 2812, -10369); work (120.5)
C10: at (-0.0239, -0.1526, -0.0742); moved by (-0.0020, 0.0126, 0.0056); force (7236, -1106, -1165); work (17.5)
C11: at (0.1260, -0.1248, -0.1118); moved by (0.0154, 0.0083, -0.0036); force (-8682, -1851, 676); work (75.7)
C12: at (0.1546, -0.1469, -0.2398); moved by (-0.0023, 0.0003, -0.0013); force (-3107, -502, 1204); work (-2.7)
N13: at (0.0729, -0.1938, -0.3315); moved by (-0.0086, -0.0040, 0.0086); force (536, 69, -623); work (5.1)
C14: at (-0.0521, -0.2160, -0.2926); moved by (-0.0068, 0.0046, 0.0194); force (3061, -2351, -10617); work (118.8)
C15: at (-0.0960, -0.2027, -0.1765); moved by (0.0050, 0.0074, 0.0086); force (4430, 2077, 4664); work (-38.8)
H16: at (0.0705, 0.2686, 0.3711); moved by (-0.0127, 0.0084, -0.0045); force (109, 456, -765); work (-2.9)
H17: at (-0.0092, 0.3762, 0.2485); moved by (-0.0062, 0.0088, -0.0130); force (-730, 1342, -340); work (-10.4)
H18: at (-0.0758, 0.1994, 0.3058); moved by (-0.0028, -0.0079, 0.0014); force (743, 2304, -694); work (10.6)
H19: at (0.0398, 0.2831, -0.0519); moved by (0.0214, 0.0013, -0.0043); force (-10, 1105, -984); work (-2.7)
H20: at (-0.1537, 0.1023, -0.0916); moved by (-0.0026, -0.0076, 0.0033); force (-1414, 263, -2125); work (2.7)
H21: at (-0.1577, -0.2237, 0.0666); moved by (0.0041, -0.0087, -0.0100); force (707, 215, 871); work (3.8)
H22: at (-0.0090, -0.1527, 0.1290); moved by (-0.0074, 0.0157, -0.0044); force (9459, -94, 10331); work (58.5)
H23: at (0.1655, -0.0867, -0.0302); moved by (-0.0108, 0.0108, -0.0002); force (3266, 1679, 2893); work (8.9)
H24: at (0.2458, -0.1229, -0.2547); moved by (-0.0137, 0.0000, 0.0077); force (6109, 1143, -2509); work (51.5)
H25: at (-0.0982, -0.2622, -0.3881); moved by (0.0071, -0.0066, 0.0070); force (-574, 824, 2125); work (-2.7)
H26: at (-0.1833, -0.2061, -0.1551); moved by (0.0212, 0.0312, 0.0139); force (-10591, -1531, 2012); work (122.2)

Sum of the work: 689.6 kJ/mol. Energy above the relaxed shape: 701.5 kJ/mol